## Electron affinities of radicals, computed (isolated molecules, 298.15 K, ±0.02 eV)

radical: anion | electron affinity (eV)
N#C[CH]CC(Cl)c1cccs1: N#C[CH-]CC(Cl)c1cccs1 | 1.910
N#Cc1ccc(C(Cl)C[S])cc1: N#Cc1ccc(C(Cl)C[S-])cc1 | 2.810